Reaction energies, computed (gas phase, 298.15 K, ±0.04 eV)

reaction: reaction enthalpy (eV); ΔG (eV); log10 K
CC(=O)Nc1cccc(C=C[N+](=O)[O-])c1 + O[N+](=O)[O-] (nitric acid) -> CC(=O)Nc1ccc([N+](=O)[O-])c(C=C[N+](=O)[O-])c1 + O (water): -1.102; -1.026; 17.3
CC(=O)Nc1cccc(C=Cc2ccncc2)c1 + Br (hydrogen bromide) -> CC(=O)Nc1cccc(CC(Br)c2ccncc2)c1: -0.529; -0.019; 0.3
CC(=O)OC=Cc1cccc(C2CC2)c1 + O[N+](=O)[O-] (nitric acid) -> CC(=O)OC=Cc1cc(C2CC2)cc([N+](=O)[O-])c1 + O (water): -1.353; -1.302; 22.0
CC(=O)Oc1cccc(C=CCC#N)c1 + ClCl (chlorine) -> CC(=O)Oc1cc(Cl)cc(C=CCC#N)c1 + Cl (hydrogen chloride): -1.245; -1.219; 20.6